**Electron affinities of radicals (calculated, gas phase, 298.15 K, from a machine-learned potential, ±2 kJ/mol)**

{"radical": "CO[CH]C(=O)C=CO", "anion": "CO[CH-]C(=O)C=CO", "electron_affinity_kj_per_mol": 181}
{"radical": "COCC(=O)C=C[O]", "anion": "COCC(=O)C=C[O-]", "electron_affinity_kj_per_mol": 287}
{"radical": "Cc1cccc([N]O)c1", "anion": "Cc1cccc([N-]O)c1", "electron_affinity_kj_per_mol": 146}
{"radical": "Cc1cccc(N[O])c1", "anion": "Cc1cccc(N[O-])c1", "electron_affinity_kj_per_mol": 101}
{"radical": "C[CH]C(=O)NCC#N", "anion": "C[CH-]C(=O)NCC#N", "electron_affinity_kj_per_mol": 175}
{"radical": "CCC(=O)[N]CC#N", "anion": "CCC(=O)[N-]CC#N", "electron_affinity_kj_per_mol": 327}
{"radical": "CCC(=O)N[CH]C#N", "anion": "CCC(=O)N[CH-]C#N", "electron_affinity_kj_per_mol": 162}
{"radical": "[NH]C(=O)c1ccc(S)nc1", "anion": "[NH-]C(=O)c1ccc(S)nc1", "electron_affinity_kj_per_mol": 321}
{"radical": "NC(=O)c1ccc([S])nc1", "anion": "NC(=O)c1ccc([S-])nc1", "electron_affinity_kj_per_mol": 290}
{"radical": "[C]#CCOC(=O)C=CC#C", "anion": "[C-]#CCOC(=O)C=CC#C", "electron_affinity_kj_per_mol": 328}
{"radical": "CSC[N]C(=O)OCOC(C)=O", "anion": "CSC[N-]C(=O)OCOC(C)=O", "electron_affinity_kj_per_mol": 312}
{"radical": "[CH2]C(=O)OCOC(=O)NCSC", "anion": "[CH2-]C(=O)OCOC(=O)NCSC", "electron_affinity_kj_per_mol": 223}
{"radical": "[CH2]C(=O)c1ccc2ccc(C)nc2c1", "anion": "[CH2-]C(=O)c1ccc2ccc(C)nc2c1", "electron_affinity_kj_per_mol": 208}